Reaction thermochemistry (calculated, isolated molecules, 298.15 K, machine-learned potential, ±3 kJ/mol)

reaction: ΔH (kJ/mol), ΔG (kJ/mol)
Cc1cocc1N(C)C + ClCl (chlorine) ⇌ CN(C)c1cocc1CCl + Cl (hydrogen chloride): -114.5, -112.4
Cc1cocc1N(C)C + ClCl (chlorine) ⇌ Cc1cocc1N(C)CCl + Cl (hydrogen chloride): -140.4, -139.0